# Bond lengths and angles of CC(=O)c1cccc(/C=C\CS)c1 (computed, isolated molecules, atoms numbered as in the SMILES, hydrogens last)

bond: length (Å)
C1-C2: 1.507
C2=O3: 1.215
C2-C4: 1.496
C4:C5: 1.396
C5:C6: 1.387
C6:C7: 1.391
C7:C8: 1.397
C8-C9: 1.472
C9=C10: 1.340
C10-C11: 1.494
C11-S12: 1.829
C8:C13: 1.398
C13:C4: 1.393
C1-H14: 1.085
C1-H15: 1.090
C1-H16: 1.090
C5-H17: 1.080
C6-H18: 1.081
C7-H19: 1.083
C9-H20: 1.084
C10-H21: 1.083
C11-H22: 1.087
C11-H23: 1.088
S12-H24: 1.339
C13-H25: 1.081

angle: value (degrees)
C1-C2-O3: 121.1
C1-C2-C4: 118.5
O3-C2-C4: 120.4
C2-C4-C5: 118.6
C2-C4-C13: 121.6
C5-C4-C13: 119.8
C4-C5-C6: 119.8
C5-C6-C7: 120.1
C6-C7-C8: 120.9
C7-C8-C9: 119.3
C7-C8-C13: 118.5
C9-C8-C13: 122.2
C8-C9-C10: 127.1
C9-C10-C11: 126.2